Geometry, calculated (gas phase, Å, at the energy minimum)

27
C8H16NOP
P 1.0690 0.0274 3.1333
H -0.0558 -2.0552 2.7416
H 2.7882 -1.6818 3.0779
H -1.3565 0.3618 0.3356
C -0.4981 -0.4714 -1.4390
H -0.9505 0.6463 -4.4597
O 0.8986 -2.0555 0.3741
H 1.2817 1.2866 1.0105
C -0.6720 -0.3516 -0.0988
N -1.0576 0.2834 -2.4080
H -2.9709 0.8258 -1.7000
C 0.0843 -1.2358 0.7856
C -1.0660 -0.1920 -3.7744
H -1.1437 -0.6817 2.4744
C 2.6576 -0.7129 2.5978
H 1.8084 2.2103 2.4317
H -1.9964 -0.7136 -4.0166
C -2.0395 1.2803 -2.0522
C -0.1500 -1.0796 2.2646
H -2.2544 1.8939 -2.9233
H 0.0886 2.0087 2.1095
H 3.4631 -0.0577 2.9304
C 1.0590 1.5156 2.0526
H 0.1815 -1.2428 -1.7830
H -1.6471 1.9197 -1.2633
H -0.2363 -0.8785 -3.9199
H 2.7147 -0.8500 1.5188
SMILES: CN(C)/C=C/C(=O)CP(C)C

27
C8H16NOP
C 0.3036 0.4126 1.2684
H -0.2421 -1.9782 -0.1893
C -0.6243 1.1952 -1.6355
H -1.0006 1.2330 -2.6577
C 1.4438 0.2567 0.3808
H 1.2279 -0.8957 2.7235
C -2.3928 -1.2490 1.6249
H -2.2353 -0.5705 0.7874
H -1.1515 1.9134 -1.0115
H 2.2861 -0.2928 0.7779
C -0.2130 -2.7001 0.6263
H -3.0788 -2.0433 1.3304
H -0.8264 -3.5615 0.3621
H -2.8509 -0.6877 2.4380
C 1.2838 2.2951 -2.7369
H 2.3697 2.2599 -2.7702
P -0.8390 -2.0234 2.2167
H 0.9791 3.3299 -2.5714
H 0.8869 1.9684 -3.6986
H 2.6940 0.9036 -1.1746
H -0.1804 0.0110 3.2985
N 0.8017 1.4360 -1.6780
H -0.8033 0.2040 -1.2253
O -0.5605 1.2770 1.1329
C 0.2392 -0.5264 2.4479
C 1.6695 0.8776 -0.8168
H 0.8134 -3.0447 0.7500
SMILES: CN(C)/C=C\C(=O)CP(C)C

31
C17H13N
C 1.0888 -3.4163 0.3834
H 0.9280 2.9070 2.5791
H -1.6383 -2.5473 2.2141
N 0.4032 -0.3310 -1.2723
H -0.0260 0.6359 2.4276
H -2.5573 -0.4828 1.5857
C -1.2360 3.4050 0.0251
H 2.8023 1.4936 -4.6721
C -0.2599 3.6907 0.9707
C 2.4363 0.8647 -3.8991
C 0.1668 2.6918 1.8425
C 1.9918 -1.8995 -1.5320
C 1.5280 -0.6906 -1.9902
C 0.0947 -3.4812 1.3383
C -0.8739 -1.3514 0.6286
C -0.8693 -2.4609 1.4569
H -2.5754 -0.3301 -0.1604
C 1.1287 -2.3005 -0.4672
C -0.3750 1.4159 1.7627
H -2.5434 1.9059 -0.7863
C -1.3571 1.1175 0.8162
C 0.1508 -1.2919 -0.3267
C -1.9266 -0.2792 0.7183
H -1.5731 4.1730 -0.6567
H -0.0385 0.5704 -1.3233
H 1.8241 -4.2039 0.2941
C 2.0260 0.1424 -3.0226
C -1.7810 2.1246 -0.0486
H 2.8453 -2.4252 -1.9222
H 0.1687 4.6809 1.0278
H 0.0474 -4.3276 2.0087
SMILES: C#Cc1cc2cccc(Cc3ccccc3)c2[nH]1

34
C13H16N2O2S
H 3.9800 0.7274 -0.1563
H -3.4188 -1.1946 2.1758
H 2.7705 -0.0504 -2.1210
H -0.2977 -2.8482 1.9245
H 0.0965 2.5122 1.0890
C -0.6290 1.1712 -0.4322
N -3.0269 1.4762 -0.9845
H -1.9445 -1.7604 2.9915
H 2.2147 1.6285 1.0043
H -1.2906 -1.0437 -2.2494
C -0.4642 -0.9916 0.8504
H 1.5846 1.2307 -1.9664
C 1.4721 -2.4059 0.7973
C 2.0887 -1.5206 -0.0642
C 2.2264 0.5614 -1.3985
C 0.1845 -2.1482 1.2608
C 3.2420 1.3908 -0.6171
O -1.7285 -0.6743 1.2352
H -1.4237 3.0166 0.3497
O 2.6296 2.2103 0.3622
N -3.2764 -0.4684 -2.5027
H -1.4239 1.6985 1.5183
H -0.0396 1.6982 -1.1817
S -4.1663 0.7561 -1.8990
H 1.9805 -3.3075 1.1081
H -2.5152 -2.5738 1.5115
H 3.7678 2.0665 -1.2886
C -2.0653 -0.3348 -1.9965
C -1.9137 0.7788 -1.1189
C -0.8609 2.1593 0.7117
H 3.0835 -1.7318 -0.4343
C 0.1525 -0.0635 -0.0188
C 1.4417 -0.3495 -0.4855
C -2.4304 -1.6154 2.0255
SMILES: COc1cccc(CCO)c1[C@H](C)c1cnsn1

39
C16H15F2N5O
C 0.0129 -1.3334 5.3307
C 1.0920 -1.7723 3.2039
H -0.0323 -3.2225 -1.6680
N -3.1261 1.9130 -1.1938
C -0.7276 -0.1948 3.3434
H 0.5009 -3.1872 -3.3526
C 1.2558 -1.5681 -2.1535
F 2.5122 1.1971 -3.5597
H 1.6366 -2.7027 5.0449
H -0.4042 0.1132 0.9040
H 1.4799 -0.9276 -3.0037
H 2.1687 -2.0764 -1.8554
C 0.0793 2.6752 -2.3824
C -3.3226 3.1494 -1.7574
N -1.1758 0.4951 -1.0375
H -1.5880 0.1002 5.2772
N -2.2498 3.6646 -2.2928
C 0.9115 -1.2651 0.2317
N 0.8513 -0.6984 -1.0402
H -3.8128 1.3275 -0.7540
H -0.0696 -1.5186 6.3916
C 0.7819 1.5377 -1.9998
C 0.9692 -1.9962 4.5717
H -0.7457 -2.0625 -2.8000
C 0.1746 -2.5716 -2.5148
C -1.8066 1.6034 -1.3961
N 0.2957 -0.5375 1.2175
H -4.2895 3.6236 -1.7406
C 2.2588 1.4838 -2.2487
O 1.5201 -2.3017 0.4167
H 0.5798 3.5017 -2.8657
C 0.2343 -0.8644 2.5824
C -1.2723 2.7080 -2.0790
H 2.7707 0.7479 -1.6348
C 0.1220 0.4680 -1.3568
H -1.3891 0.5141 2.8601
H 1.8292 -2.2976 2.6217
F 2.8117 2.7023 -2.0158
C -0.8372 -0.4272 4.7059
SMILES: CCN(C(=O)Nc1ccccc1)c1nc2[nH]cnc2cc1C(F)F